One bond to hydrogen stretched or pressed, calculated positions (Å) and forces (eV/Å, ±0.009). Atoms in the order of the SMILES, hydrogens last

| molecule | bond | relaxed length (Å) | length (Å) | force on H, away from its neighbour (eV/Å) | energy above the relaxed shape (eV) |
| --- | --- | --- | --- | --- | --- |
| COC(=O)CC(=O)C[SiH3] | Si9–H17 | 1.48 | 1.36 | 2.85 | 0.15 |
| OC[C@H]1CC[C@@H](c2ccco2)C1 | C12–H25 | 1.09 | 1.21 | -2.54 | 0.15 |
| C#CC/C=C/C=C/C=C/C(C)(C)C | C11–H24 | 1.10 | 1.00 | 3.72 | 0.15 |

COC(=O)CC(=O)C[SiH3]

{"atoms": ["C", "O", "C", "O", "C", "C", "O", "C", "Si", "H", "H", "H", "H", "H", "H", "H", "H", "H", "H"],
 "positions": [[1.78, -2.11, -0.87], [1.53, -1.26, 0.26], [0.24, -1.13, 0.58], [-0.66, -1.69, 0.0], [0.05, -0.18, 1.74], [-0.42, 1.21, 1.3], [0.08, 2.19, 1.8], [-1.51, 1.29, 0.28], [-0.79, 1.63, -1.44], [1.4, -3.11, -0.67], [2.85, -2.12, -0.99], [1.29, -1.71, -1.75], [-0.73, -0.6, 2.37], [0.97, -0.06, 2.3], [-2.16, 2.13, 0.53], [-2.09, 0.37, 0.23], [-1.77, 1.45, -2.36], [0.32, 0.69, -1.71], [-0.28, 3.01, -1.5]],
 "forces": [[-0.01, 0.0, -0.01], [0.01, 0.0, 0.0], [0.0, 0.01, 0.01], [-0.01, -0.01, -0.01], [0.0, 0.01, 0.01], [0.01, 0.05, 0.02], [-0.02, -0.05, -0.02], [0.04, 0.01, 0.04], [1.98, 0.35, 1.87], [0.0, 0.0, 0.0], [0.0, 0.0, 0.0], [0.0, 0.0, 0.0], [0.0, 0.0, 0.0], [0.0, 0.0, 0.0], [0.0, 0.0, 0.0], [0.0, -0.01, 0.0], [-2.05, -0.36, -1.95], [0.03, 0.0, 0.02], [0.03, 0.01, 0.02]]}

OC[C@H]1CC[C@@H](c2ccco2)C1

{"atoms": ["O", "C", "C", "C", "C", "C", "C", "C", "C", "C", "O", "C", "H", "H", "H", "H", "H", "H", "H", "H", "H", "H", "H", "H", "H", "H"],
 "positions": [[-0.39, 0.2, 3.88], [-0.51, 1.2, 2.88], [-1.02, 0.66, 1.56], [-1.2, 1.77, 0.5], [-0.63, 1.21, -0.82], [-0.48, -0.3, -0.58], [0.45, -0.97, -1.51], [0.31, -1.97, -2.42], [1.6, -2.17, -3.01], [2.43, -1.29, -2.41], [1.75, -0.55, -1.49], [-0.09, -0.35, 0.9], [0.26, -0.45, 3.58], [0.45, 1.7, 2.71], [-1.2, 1.94, 3.28], [-1.98, 0.17, 1.75], [-2.25, 2.05, 0.41], [-0.66, 2.68, 0.8], [-1.26, 1.44, -1.68], [0.36, 1.63, -1.01], [-1.46, -0.78, -0.7], [-0.61, -2.49, -2.65], [1.87, -2.88, -3.78], [3.47, -1.07, -2.51], [1.06, 0.01, 1.0], [-0.17, -1.36, 1.31]],
 "forces": [[0.01, -0.01, -0.01], [-0.04, -0.01, 0.0], [0.13, 0.03, 0.01], [-0.02, 0.02, -0.02], [-0.02, 0.01, 0.01], [0.13, 0.04, 0.0], [0.02, 0.0, 0.0], [0.0, 0.0, 0.0], [0.01, 0.0, -0.01], [0.01, 0.0, 0.0], [0.0, 0.0, -0.02], [2.07, 0.68, 0.2], [-0.01, 0.02, 0.0], [0.01, 0.0, -0.01], [-0.01, 0.0, 0.01], [0.02, -0.02, -0.01], [0.01, -0.01, 0.0], [0.0, 0.0, 0.0], [0.0, 0.0, 0.0], [0.01, 0.0, 0.0], [0.0, -0.01, 0.03], [-0.01, 0.0, 0.0], [0.0, 0.0, 0.0], [-0.02, 0.0, 0.0], [-2.41, -0.76, -0.21], [0.1, 0.03, 0.01]]}

C#CC/C=C/C=C/C=C/C(C)(C)C

{"atoms": ["C", "C", "C", "C", "C", "C", "C", "C", "C", "C", "C", "C", "C", "H", "H", "H", "H", "H", "H", "H", "H", "H", "H", "H", "H", "H", "H", "H", "H", "H", "H"],
 "positions": [[-5.57, -2.43, -1.59], [-4.89, -2.0, -2.48], [-4.06, -1.48, -3.56], [-2.74, -0.91, -3.12], [-2.3, -0.86, -1.86], [-1.01, -0.3, -1.49], [-0.56, -0.24, -0.22], [0.73, 0.32, 0.14], [1.17, 0.38, 1.41], [2.48, 0.94, 1.88], [2.2, 2.08, 2.86], [3.34, 1.47, 0.73], [3.25, -0.16, 2.61], [-6.17, -2.82, -0.8], [-3.89, -2.27, -4.29], [-4.62, -0.7, -4.09], [-2.11, -0.53, -3.92], [-2.92, -1.25, -1.06], [-0.39, 0.08, -2.29], [-1.18, -0.63, 0.58], [1.34, 0.7, -0.67], [0.53, -0.01, 2.2], [3.13, 2.48, 3.26], [1.71, 2.83, 2.41], [1.59, 1.73, 3.7], [2.83, 2.27, 0.19], [3.57, 0.68, 0.02], [4.27, 1.87, 1.12], [3.48, -0.98, 1.94], [4.18, 0.23, 3.02], [2.66, -0.56, 3.44]],
 "forces": [[0.04, 0.02, -0.04], [-0.04, -0.02, 0.03], [0.01, -0.02, 0.0], [0.0, 0.0, -0.02], [0.03, 0.02, -0.01], [-0.03, -0.02, 0.02], [0.01, 0.0, 0.0], [0.0, 0.01, -0.02], [-0.02, 0.0, 0.0], [0.06, -0.05, 0.05], [1.73, -2.59, 1.62], [0.0, 0.03, -0.01], [0.01, -0.01, -0.03], [-0.01, 0.0, 0.01], [0.0, 0.01, 0.01], [0.0, 0.01, -0.01], [0.0, 0.0, 0.0], [-0.01, -0.01, 0.01], [0.0, 0.0, -0.01], [0.0, 0.0, 0.0], [-0.01, 0.0, 0.01], [0.01, 0.0, 0.0], [0.02, -0.06, 0.03], [-1.82, 2.76, -1.7], [0.04, -0.05, 0.03], [0.01, -0.02, 0.0], [-0.01, 0.0, 0.0], [-0.01, -0.01, 0.0], [0.0, -0.01, 0.0], [0.0, 0.01, 0.0], [-0.01, -0.01, 0.01]]}